Bond dissociation enthalpy by substituent, computed (gas phase, 298.15 K, machine-learned potential, ±0.03 eV)

substituent	molecule	product	bond dissociation enthalpy (eV)
trifluoromethoxy	C=CC(NC(C)=O)OC(=O)COC(F)(F)F	C=CC([O])NC(C)=O + O=[C]COC(F)(F)F	4.336
carboxy	C=CC(NC(C)=O)OC(=O)CC(=O)O	C=CC([O])NC(C)=O + O=[C]CC(=O)O	4.347
propynyl	C=CC(NC(C)=O)OC(=O)CC#CC	C=CC([O])NC(C)=O + CC#CC[C]=O	4.288
2-furyl	C=CC(NC(C)=O)OC(=O)Cc1ccco1	C=CC([O])NC(C)=O + O=[C]Cc1ccco1	4.327
4-methylphenyl	C=CC(NC(C)=O)OC(=O)Cc1ccc(C)cc1	C=CC([O])NC(C)=O + Cc1ccc(C[C]=O)cc1	4.358
H	C=CC(NC(C)=O)OC(C)=O	C=CC([O])NC(C)=O + C[C]=O	4.330